A relaxed molecule, computed positions (Å). Atoms in no particular order

Positions:
C1 2.37 -1.29 0.27
H2 -2.28 1.01 1.21
C3 -1.16 1.63 -0.50
H4 3.82 -2.52 -0.64
H5 3.51 -2.88 1.06
C6 -2.47 1.34 0.19
H7 -3.06 2.25 0.25
H8 -2.76 -0.53 -0.56
C9 0.01 1.34 0.02
C10 1.80 -0.23 0.40
H11 2.34 -3.35 -0.18
C12 3.05 -2.58 0.12
C13 1.16 1.03 0.56
N14 -3.29 0.33 -0.48
H15 -1.20 2.07 -1.49
H16 1.67 1.77 1.17
H17 -3.51 0.62 -1.42

Bonds of each atom but hydrogen, with their lengths:
C1: C10 1.21, C12 1.47
C3: C6 1.51, C9 1.31, H15 1.08
C6: H2 1.09, C3 1.51, H7 1.09, N14 1.46
C9: C3 1.31, C13 1.31
C10: C1 1.21, C13 1.42
C12: C1 1.47, H4 1.08, H5 1.09, H11 1.09
C13: C9 1.31, C10 1.42, H16 1.09
N14: C6 1.46, H8 1.01, H17 1.01

Double bonds: C3=C9, C9=C13
Triple bond: C1#C10

SMILES: CC#CC=C=CCN

Atoms in the order of the SMILES: C12, C1, C10, C13, C9, C3, C6, N14